Conformers of CN1C[C@H](NN)C[C@]1(F)[C@@](C)(F)C(N)=O, calculated (isolated molecules, atoms numbered as in the SMILES, hydrogens last, machine-learned potential, ±0.004 eV)

conformer: shape | ΔE (eV)
1: C3-C4-N5-N6 56°; C4-N5-N6-H23 148°; C7-C8-C10-C11 51°; C8-C10-C13-N14 -119°; C10-C13-N14-H30 1°; hydrogen bond N5-H···O15 2.26 Å | 0.000
2: C3-C4-N5-N6 -177°; C4-N5-N6-H23 44°; C7-C8-C10-C11 55°; C8-C10-C13-N14 -116°; C10-C13-N14-H30 3° | 0.028
3: C3-C4-N5-N6 176°; C4-N5-N6-H23 -30°; C7-C8-C10-C11 54°; C8-C10-C13-N14 -112°; C10-C13-N14-H30 -179° | 0.112
4: C3-C4-N5-N6 72°; C4-N5-N6-H23 86°; C7-C8-C10-C11 -80°; C8-C10-C13-N14 -98°; C10-C13-N14-H30 7° | 0.123
5: C3-C4-N5-N6 -68°; C4-N5-N6-H23 148°; C7-C8-C10-C11 -81°; C8-C10-C13-N14 -100°; C10-C13-N14-H30 175° | 0.170